# Conformers, computed (isolated molecules, atoms numbered as in the SMILES, hydrogens last, machine-learned potential, ±0.1 kcal/mol)

## C[C@@H]1C[C@H](S(C)(=O)=O)OC1=O

| conformer | shape | energy above the lowest (kcal/mol) |
| --- | --- | --- |
| 1 | C3-C4-S5-C6 -172° | 0.00 |
| 2 | C3-C4-S5-C6 -170° | 0.60 |
| 3 | C3-C4-S5-C6 -73° | 2.66 |
| 4 | C3-C4-S5-C6 70° | 5.15 |
| 5 | C3-C4-S5-C6 64° | 5.23 |

## C[C@@H]1C[C@H](c2ccccc2)C(=O)O1

| conformer | shape | energy above the lowest (kcal/mol) |
| --- | --- | --- |
| 1 | C3-C4-C5-C6 -81° | 0.00 |
| 2 | C3-C4-C5-C6 -173° | 0.42 |

## CC[C@@H]1C[C@H](C#N)C(=O)O1

| conformer | shape | energy above the lowest (kcal/mol) |
| --- | --- | --- |
| 1 | C1-C2-C3-C4 180° | 0.00 |
| 2 | C1-C2-C3-C4 -64° | 0.22 |
| 3 | C1-C2-C3-C4 61° | 0.72 |
| 4 | C1-C2-C3-C4 -72° | 0.84 |
| 5 | C1-C2-C3-C4 57° | 1.58 |

## CC[C@@H]1C[C@@H](C(=O)O)C(=O)O1

| conformer | shape | energy above the lowest (kcal/mol) |
| --- | --- | --- |
| 1 | C1-C2-C3-C4 54°; C4-C5-C6-O7 -26°; C5-C6-O8-H21 -12°; hydrogen bond O8-H···O10 1.83 Å | 0.00 |
| 2 | C1-C2-C3-C4 -74°; C4-C5-C6-O7 -28°; C5-C6-O8-H21 -12°; hydrogen bond O8-H···O10 1.82 Å | 0.01 |
| 3 | C1-C2-C3-C4 -179°; C4-C5-C6-O7 -18°; C5-C6-O8-H21 -10°; hydrogen bond O8-H···O10 1.98 Å | 0.39 |
| 4 | C1-C2-C3-C4 -180°; C4-C5-C6-O7 21°; C5-C6-O8-H21 -176° | 0.69 |
| 5 | C1-C2-C3-C4 61°; C4-C5-C6-O7 -18°; C5-C6-O8-H21 -10°; hydrogen bond O8-H···O10 1.98 Å | 1.16 |

## CC[C@@H]1C[C@H](C(=O)O)C(=O)O1

| conformer | shape | energy above the lowest (kcal/mol) |
| --- | --- | --- |
| 1 | C1-C2-C3-C4 -180°; C4-C5-C6-O7 29°; C5-C6-O8-H21 12°; hydrogen bond O8-H···O10 1.82 Å | 0.00 |
| 2 | C1-C2-C3-C4 59°; C4-C5-C6-O7 28°; C5-C6-O8-H21 12°; hydrogen bond O8-H···O10 1.83 Å | 0.69 |
| 3 | C1-C2-C3-C4 176°; C4-C5-C6-O7 19°; C5-C6-O8-H21 10°; hydrogen bond O8-H···O10 1.95 Å | 1.19 |

## CC[C@@H]1C[C@@H](C(=O)O)OC1=O

| conformer | shape | energy above the lowest (kcal/mol) |
| --- | --- | --- |
| 1 | C1-C2-C3-C4 -66°; C4-C5-C6-O7 -87°; C5-C6-O8-H21 -178° | 0.00 |
| 2 | C1-C2-C3-C4 58°; C4-C5-C6-O7 87°; C5-C6-O8-H21 177° | 0.06 |
| 3 | C1-C2-C3-C4 -169°; C4-C5-C6-O7 87°; C5-C6-O8-H21 176° | 0.21 |
| 4 | C1-C2-C3-C4 59°; C4-C5-C6-O7 -51°; C5-C6-O8-H21 -1° | 0.47 |
| 5 | C1-C2-C3-C4 -169°; C4-C5-C6-O7 -90°; C5-C6-O8-H21 -178° | 0.62 |